# Computed bond dissociation enthalpy by substituent (gas phase, 298.15 K, from a machine-learned potential, ±0.02 eV)

substituent	molecule	product	bond dissociation enthalpy (eV)
isopropyl	CC(C)c1ccnc(C(C)C)c1	CC(C)c1[c]cnc(C(C)C)c1 + [H]	4.895
aminomethyl	CC(C)c1ccnc(CN)c1	CC(C)c1[c]cnc(CN)c1 + [H]	4.900
acetyl	CC(=O)c1cc(C(C)C)ccn1	CC(=O)c1cc(C(C)C)[c]cn1 + [H]	4.901
formyl	CC(C)c1ccnc(C=O)c1	CC(C)c1[c]cnc(C=O)c1 + [H]	4.903
cyclopropyl	CC(C)c1ccnc(C2CC2)c1	CC(C)c1[c]cnc(C2CC2)c1 + [H]	4.906
methylsulfonyl	CC(C)c1ccnc(S(C)(=O)=O)c1	CC(C)c1[c]cnc(S(C)(=O)=O)c1 + [H]	4.910
carbamoyl	CC(C)c1ccnc(C(N)=O)c1	CC(C)c1[c]cnc(C(N)=O)c1 + [H]	4.913
methylthio	CSc1cc(C(C)C)ccn1	CSc1cc(C(C)C)[c]cn1 + [H]	4.919
bromo	CC(C)c1ccnc(Br)c1	CC(C)c1[c]cnc(Br)c1 + [H]	4.921
carboxy	CC(C)c1ccnc(C(=O)O)c1	CC(C)c1[c]cnc(C(=O)O)c1 + [H]	4.927
dimethylamino	CC(C)c1ccnc(N(C)C)c1	CC(C)c1[c]cnc(N(C)C)c1 + [H]	4.941
methoxy	COc1cc(C(C)C)ccn1	COc1cc(C(C)C)[c]cn1 + [H]	4.942

substituent	molecule	product	bond dissociation enthalpy (eV)
chloro	NCC(=O)NCCl	NC[C]=O + [NH]CCl	4.223
ethynyl	C#CCNC(=O)CN	C#CC[NH] + NC[C]=O	4.224
aminomethyl	NCCNC(=O)CN	[NH]CCN + NC[C]=O	4.225
methoxycarbonyl	COC(=O)CNC(=O)CN	COC(=O)C[NH] + NC[C]=O	4.229
tert-butyl	CC(C)(C)CNC(=O)CN	CC(C)(C)C[NH] + NC[C]=O	4.238
isopropyl	CC(C)CNC(=O)CN	CC(C)C[NH] + NC[C]=O	4.239
phenyl	NCC(=O)NCc1ccccc1	NC[C]=O + [NH]Cc1ccccc1	4.257
propargyl	C#CCCNC(=O)CN	C#CCC[NH] + NC[C]=O	4.262
hydroxy	NCC(=O)NCO	NC[C]=O + [NH]CO	4.281
trifluoromethyl	NCC(=O)NCC(F)(F)F	NC[C]=O + [NH]CC(F)(F)F	4.285
benzyl	NCC(=O)NCCc1ccccc1	NC[C]=O + [NH]CCc1ccccc1	4.293
acetoxy	CC(=O)OCNC(=O)CN	CC(=O)OC[NH] + NC[C]=O	4.306

substituent	molecule	product	bond dissociation enthalpy (eV)
hydroxymethyl	OCCSSCOc1ccccc1	OCCSS[CH]Oc1ccccc1 + [H]	3.971
phenoxy	c1ccc(OCSSCOc2ccccc2)cc1	[CH](Oc1ccccc1)SSCOc1ccccc1 + [H]	4.021
4-chlorophenyl	Clc1ccc(CSSCOc2ccccc2)cc1	Clc1ccc(CSS[CH]Oc2ccccc2)cc1 + [H]	4.030
H	CSSCOc1ccccc1	CSS[CH]Oc1ccccc1 + [H]	4.057
silyl	[SiH3]CSSCOc1ccccc1	[SiH3]CSS[CH]Oc1ccccc1 + [H]	4.058
2-thienyl	c1ccc(OCSSCc2cccs2)cc1	[CH](Oc1ccccc1)SSCc1cccs1 + [H]	4.074
methylthio	CSCSSCOc1ccccc1	CSCSS[CH]Oc1ccccc1 + [H]	4.078